Computed enthalpies of isomers (isolated molecules, 298.15 K, from a machine-learned potential, ±1.8 kJ/mol):

C12H18N8O2

isomer: ΔH relative to the lowest isomer listed (kJ/mol)
- NC(=O)C1(NC(=O)[C@@H]2CCCN(/C=N/c3nnn[nH]3)C2)CC1: 0.0
- NC(=O)C1(NC(=O)[C@@H]2CCCN(/C=N\c3nnn[nH]3)C2)CC1: 29.3

C7H11NO4

- CN(C)C(=O)CCC(=O)C(=O)O: 0.0
- NC(=O)C(=O)CCC(=O)CCO: 11.2
- CC(C)C(=O)CCC(=O)[N+](=O)[O-]: 310.6